# Conformers (calculated, isolated molecules, atoms numbered as in the SMILES, hydrogens last, from a machine-learned potential, ±0.4 kJ/mol)

## OB(O)O[C@@H]1CC[C@@H](Nc2cccnc2)O[C@@H]1Br

| conformer | shape | energy above the lowest (kJ/mol) |
| --- | --- | --- |
| 1 | H19-O1-B2-O3 1°; O1-B2-O3-H20 180°; O1-B2-O4-C5 -1°; B2-O4-C5-C6 -84°; C7-C8-N9-C10 62°; O4 on C5 equatorial; N9 on C8 equatorial; Br18 on C17 axial | 0.0 |
| 2 | H19-O1-B2-O3 -177°; O1-B2-O3-H20 2°; O1-B2-O4-C5 -176°; B2-O4-C5-C6 -95°; C7-C8-N9-C10 179°; O4 on C5 axial; N9 on C8 axial; Br18 on C17 equatorial | 5.8 |
| 3 | H19-O1-B2-O3 0°; O1-B2-O3-H20 -177°; O1-B2-O4-C5 -178°; B2-O4-C5-C6 -158°; C7-C8-N9-C10 62°; O4 on C5 equatorial; N9 on C8 equatorial; Br18 on C17 axial | 20.9 |

## OB(O)O[C@@H]1CC[C@H](Nc2cccnc2)O[C@@H]1Br

| conformer | shape | energy above the lowest (kJ/mol) |
| --- | --- | --- |
| 1 | H19-O1-B2-O3 -1°; O1-B2-O3-H20 -2°; O1-B2-O4-C5 0°; B2-O4-C5-C6 -165°; C7-C8-N9-C10 175°; O4 on C5 equatorial; N9 on C8 axial; Br18 on C17 axial | 0.0 |
| 2 | H19-O1-B2-O3 -176°; O1-B2-O3-H20 -178°; O1-B2-O4-C5 6°; B2-O4-C5-C6 -158°; C7-C8-N9-C10 176°; O4 on C5 equatorial; N9 on C8 axial; Br18 on C17 axial | 2.0 |
| 3 | H19-O1-B2-O3 -6°; O1-B2-O3-H20 161°; O1-B2-O4-C5 164°; B2-O4-C5-C6 -137°; C7-C8-N9-C10 174°; O4 on C5 axial; N9 on C8 equatorial; Br18 on C17 equatorial | 2.7 |
| 4 | H19-O1-B2-O3 -2°; O1-B2-O3-H20 -1°; O1-B2-O4-C5 178°; B2-O4-C5-C6 -165°; C7-C8-N9-C10 70°; O4 on C5 equatorial; N9 on C8 axial; Br18 on C17 axial | 14.9 |
| 5 | H19-O1-B2-O3 176°; O1-B2-O3-H20 160°; O1-B2-O4-C5 167°; B2-O4-C5-C6 -137°; C7-C8-N9-C10 70°; O4 on C5 axial; N9 on C8 equatorial; Br18 on C17 equatorial | 20.4 |

## OB(O)O[C@@H]1CC[C@H](Nc2cccnc2)O[C@H]1Br

| conformer | shape | energy above the lowest (kJ/mol) |
| --- | --- | --- |
| 1 | H19-O1-B2-O3 -1°; O1-B2-O3-H20 -2°; O1-B2-O4-C5 -2°; B2-O4-C5-C6 -160°; C7-C8-N9-C10 174°; O4 on C5 axial; N9 on C8 equatorial; Br18 on C17 axial | 0.0 |
| 2 | H19-O1-B2-O3 180°; O1-B2-O3-H20 -1°; O1-B2-O4-C5 -2°; B2-O4-C5-C6 -86°; C7-C8-N9-C10 174°; O4 on C5 axial; N9 on C8 equatorial; Br18 on C17 axial | 2.7 |
| 3 | H19-O1-B2-O3 -5°; O1-B2-O3-H20 162°; O1-B2-O4-C5 163°; B2-O4-C5-C6 -137°; C7-C8-N9-C10 175° | 7.7 |
| 4 | H19-O1-B2-O3 3°; O1-B2-O3-H20 1°; O1-B2-O4-C5 4°; B2-O4-C5-C6 -111°; C7-C8-N9-C10 174° | 15.4 |
| 5 | H19-O1-B2-O3 1°; O1-B2-O3-H20 4°; O1-B2-O4-C5 -176°; B2-O4-C5-C6 -116°; C7-C8-N9-C10 -63° | 27.4 |

## OB(O)OC[C@@H](F)[C@@H]1CCNC1

| conformer | shape | energy above the lowest (kJ/mol) |
| --- | --- | --- |
| 1 | H13-O1-B2-O3 -162°; O1-B2-O3-H14 -175°; O1-B2-O4-C5 14°; B2-O4-C5-C6 -89°; O4-C5-C6-F7 72° | 0.0 |
| 2 | H13-O1-B2-O3 -162°; O1-B2-O3-H14 -175°; O1-B2-O4-C5 14°; B2-O4-C5-C6 -89°; O4-C5-C6-F7 70° | 4.6 |
| 3 | H13-O1-B2-O3 179°; O1-B2-O3-H14 179°; O1-B2-O4-C5 -2°; B2-O4-C5-C6 -172°; O4-C5-C6-F7 67° | 11.3 |
| 4 | H13-O1-B2-O3 -179°; O1-B2-O3-H14 -180°; O1-B2-O4-C5 1°; B2-O4-C5-C6 178°; O4-C5-C6-F7 170° | 11.7 |
| 5 | H13-O1-B2-O3 -1°; O1-B2-O3-H14 -180°; O1-B2-O4-C5 180°; B2-O4-C5-C6 166°; O4-C5-C6-F7 -72° | 11.9 |

## OB(O)OC[C@@H](F)[C@H]1CCNC1

| conformer | shape | energy above the lowest (kJ/mol) |
| --- | --- | --- |
| 1 | H13-O1-B2-O3 -162°; O1-B2-O3-H14 -175°; O1-B2-O4-C5 14°; B2-O4-C5-C6 -88°; O4-C5-C6-F7 72° | 0.0 |
| 2 | H13-O1-B2-O3 1°; O1-B2-O3-H14 3°; O1-B2-O4-C5 -174°; B2-O4-C5-C6 107°; O4-C5-C6-F7 -68° | 7.9 |
| 3 | H13-O1-B2-O3 -2°; O1-B2-O3-H14 -1°; O1-B2-O4-C5 -1°; B2-O4-C5-C6 85°; O4-C5-C6-F7 67° | 9.6 |
| 4 | H13-O1-B2-O3 -1°; O1-B2-O3-H14 2°; O1-B2-O4-C5 179°; B2-O4-C5-C6 -85°; O4-C5-C6-F7 -179° | 12.7 |

## OB(O)OC[C@@H]1CCC[C@@H]2C[C@@H](O)[C@@H]2[C@H]1Cc1ccsn1

| conformer | shape | energy above the lowest (kJ/mol) |
| --- | --- | --- |
| 1 | H22-O1-B2-O3 180°; O1-B2-O3-H23 -179°; O1-B2-O4-C5 -179°; B2-O4-C5-C6 173°; O4-C5-C6-C7 71°; hydrogen bond O13-H···N21 2.04 Å | 0.0 |
| 2 | H22-O1-B2-O3 0°; O1-B2-O3-H23 -1°; O1-B2-O4-C5 -2°; B2-O4-C5-C6 -114°; O4-C5-C6-C7 65° | 4.8 |